Conformers (calculated, gas phase, atoms numbered as in the SMILES, hydrogens last, machine-learned potential, ±0.4 kJ/mol)

N[C@@H](Cc1ccco1)C(F)(F)F:

conformer: shape | ΔE (kJ/mol)
1: H13-N1-C2-C3 50°; N1-C2-C3-C4 -65°; C2-C3-C4-C5 108°; N1-C2-C9-F10 55° | 0.00
2: H13-N1-C2-C3 178°; N1-C2-C3-C4 58°; C2-C3-C4-C5 -83°; N1-C2-C9-F10 62° | 2.23
3: H13-N1-C2-C3 -62°; N1-C2-C3-C4 -172°; C2-C3-C4-C5 -122°; N1-C2-C9-F10 -66° | 3.51
4: H13-N1-C2-C3 -62°; N1-C2-C3-C4 -69°; C2-C3-C4-C5 33°; N1-C2-C9-F10 176° | 3.83
5: H13-N1-C2-C3 180°; N1-C2-C3-C4 -173°; C2-C3-C4-C5 81°; N1-C2-C9-F10 53° | 7.32

C[C@@H]1CC[C@@H]([C@@H](O)[C@H]2CCC[C@H](CN)[C@H]2C(C)(C)C)C1:

1: C4-C5-C6-O7 62°; C5-C6-O7-H31 65°; C5-C6-C8-C9 58°; C11-C12-C13-N14 56°; C12-C13-N14-H42 -60° | 0.00
2: C4-C5-C6-O7 68°; C5-C6-O7-H31 -53°; C5-C6-C8-C9 65°; C11-C12-C13-N14 164°; C12-C13-N14-H42 65° | 0.45
3: C4-C5-C6-O7 173°; C5-C6-O7-H31 -60°; C5-C6-C8-C9 172°; C11-C12-C13-N14 65°; C12-C13-N14-H42 -73°; C6 on C8 equatorial; C13 on C12 axial; C16 on C15 axial | 0.55
4: C4-C5-C6-O7 50°; C5-C6-O7-H31 -172°; C5-C6-C8-C9 48°; C11-C12-C13-N14 62°; C12-C13-N14-H42 -76°; C6 on C8 equatorial; C13 on C12 axial; C16 on C15 axial | 0.57
5: C4-C5-C6-O7 170°; C5-C6-O7-H31 -169°; C5-C6-C8-C9 175°; C11-C12-C13-N14 177°; C12-C13-N14-H42 -63°; C6 on C8 equatorial; C13 on C12 axial; C16 on C15 axial | 4.83

C[C@@H]1CC[C@@H]([C@H](O)[C@@H]2CCC[C@H](CN)[C@@H]2C(C)(C)C)C1:

1: C4-C5-C6-O7 63°; C5-C6-O7-H31 54°; C5-C6-C8-C9 -56°; C11-C12-C13-N14 98°; C12-C13-N14-H42 -175°; C6 on C8 axial; C13 on C12 axial; C16 on C15 equatorial | 0.00
2: C4-C5-C6-O7 58°; C5-C6-O7-H31 159°; C5-C6-C8-C9 -86°; C11-C12-C13-N14 -69°; C12-C13-N14-H42 62°; C6 on C8 axial; C13 on C12 axial; C16 on C15 equatorial; hydrogen bond O7-H···N14 1.85 Å | 2.53
3: C4-C5-C6-O7 61°; C5-C6-O7-H31 54°; C5-C6-C8-C9 -63°; C11-C12-C13-N14 -47°; C12-C13-N14-H42 -177°; C6 on C8 equatorial; C13 on C12 equatorial; C16 on C15 axial | 17.06
4: C4-C5-C6-O7 -43°; C5-C6-O7-H31 -50°; C5-C6-C8-C9 -78°; C11-C12-C13-N14 78°; C12-C13-N14-H42 -56°; C6 on C8 axial; C13 on C12 axial; C16 on C15 equatorial | 18.47
5: C4-C5-C6-O7 177°; C5-C6-O7-H31 49°; C5-C6-C8-C9 -86°; C11-C12-C13-N14 71°; C12-C13-N14-H42 -73°; C6 on C8 axial; C13 on C12 axial; C16 on C15 equatorial | 19.21

CC(C)(C)[C@@H](O[C@H](O)c1ncsc1/C=N\O)C1CCC1:

1: C1-C2-C5-O6 173°; C2-C5-O6-C7 -150°; C5-O6-C7-O8 -97°; O6-C7-O8-H32 -87°; O6-C7-C9-N10 94°; hydrogen bond O8-H···N10 2.10 Å | 0.00
2: C1-C2-C5-O6 52°; C2-C5-O6-C7 -163°; C5-O6-C7-O8 -98°; O6-C7-O8-H32 -89°; O6-C7-C9-N10 100°; hydrogen bond O8-H···N10 2.08 Å | 1.10
3: C1-C2-C5-O6 64°; C2-C5-O6-C7 -133°; C5-O6-C7-O8 -157°; O6-C7-O8-H32 51°; O6-C7-C9-N10 -107° | 1.99
4: C1-C2-C5-O6 -59°; C2-C5-O6-C7 -129°; C5-O6-C7-O8 -137°; O6-C7-O8-H32 56°; O6-C7-C9-N10 -115° | 2.97
5: C1-C2-C5-O6 62°; C2-C5-O6-C7 -106°; C5-O6-C7-O8 -58°; O6-C7-O8-H32 -85°; O6-C7-C9-N10 96°; hydrogen bond O8-H···N10 2.11 Å | 9.81